# Electron affinities of radicals, computed (gas phase, 298.15 K, ±2 kJ/mol)

radical: anion | electron affinity (kJ/mol)
COC[N]C(=O)OCS: COC[N-]C(=O)OCS | 306
COCNC(=O)OC[S]: COCNC(=O)OC[S-] | 235
COC[N]C(=O)OCc1ccccc1: COC[N-]C(=O)OCc1ccccc1 | 288
COCOC(=O)[N]CC(C)C: COCOC(=O)[N-]CC(C)C | 279